**Calculated tautomers (isolated molecules, 298.15 K, from a machine-learned potential, ±0.02 eV)**

| tautomer A | tautomer B | ΔH (A to B) (eV) | ΔG (A to B) (eV) |
| --- | --- | --- | --- |
| C=C(O)Oc1ccc(CC)cc1 | CCc1ccc(OC(C)=O)cc1 | -1.051 | -1.070 |
| CCC1=CCC(=S)C=C1 | CCc1ccc(S)cc1 | -1.053 | -1.077 |
| C=C(O)c1ccc(C(=O)OC)cc1 | COC(=O)c1ccc(C(C)=O)cc1 | -0.511 | -0.527 |